Reaction energies (computed, isolated molecules, 298.15 K, ±0.6 kcal/mol)

reaction	heat of reaction (kcal/mol)
O=[N+]([O-])c1c(CO)noc1S + water (O) ⇌ OCc1cc(S)on1 + nitric acid (O[N+](=O)[O-])	28.3
Oc1cc(C2CC2Cl)no1 + hydrogen chloride (Cl) ⇌ Oc1cc(C2CC2)no1 + chlorine (ClCl)	28.1
Oc1onc(Cl)c1Cl + hydrogen chloride (Cl) ⇌ Oc1cc(Cl)no1 + chlorine (ClCl)	22.8
O=[N+]([O-])c1c(O)noc1Cl + water (O) ⇌ Oc1cc(Cl)on1 + nitric acid (O[N+](=O)[O-])	22.5
O=[N+]([O-])c1c(F)noc1O + water (O) ⇌ Oc1cc(F)no1 + nitric acid (O[N+](=O)[O-])	25.5
Oc1onc(S)c1Cl + hydrogen chloride (Cl) ⇌ Oc1cc(S)no1 + chlorine (ClCl)	23.6